## Conformers (calculated, isolated molecules, atoms numbered as in the SMILES, hydrogens last, machine-learned potential, ±0.4 kJ/mol)

### N#CC/C=C(\c1ccc(Cl)cc1)C1CC1

conformer  shape                                                   ΔE (kJ/mol)
1          C2-C3-C4-C5 104°; C4-C5-C6-C7 -58°; C4-C5-C13-C14 96°   0.00
2          C2-C3-C4-C5 -132°; C4-C5-C6-C7 119°; C4-C5-C13-C14 96°  3.54
3          C2-C3-C4-C5 -123°; C4-C5-C6-C7 105°; C4-C5-C13-C14 21°  3.86

### N#CC/C=C(\c1ccc(N)cc1)C1CC1

conformer  shape                                                                       ΔE (kJ/mol)
1          C2-C3-C4-C5 131°; C4-C5-C6-C7 51°; C8-C9-N10-H21 -157°; C4-C5-C13-C14 86°   0.00
2          C2-C3-C4-C5 105°; C4-C5-C6-C7 126°; C8-C9-N10-H21 -157°; C4-C5-C13-C14 96°  0.41
3          C2-C3-C4-C5 132°; C4-C5-C6-C7 59°; C8-C9-N10-H21 -157°; C4-C5-C13-C14 -22°  3.69
4          C2-C3-C4-C5 -134°; C4-C5-C6-C7 124°; C8-C9-N10-H21 27°; C4-C5-C13-C14 97°   3.80

### N#CC/C=C(/c1cccs1)C1CC1

conformer  shape                                                   ΔE (kJ/mol)
1          C2-C3-C4-C5 -110°; C4-C5-C6-C7 168°; C4-C5-C11-C12 51°  0.00
2          C2-C3-C4-C5 62°; C4-C5-C6-C7 159°; C4-C5-C11-C12 64°    2.80
3          C2-C3-C4-C5 109°; C4-C5-C6-C7 24°; C4-C5-C11-C12 -56°   2.98
4          C2-C3-C4-C5 116°; C4-C5-C6-C7 28°; C4-C5-C11-C12 -130°  3.17
5          C2-C3-C4-C5 120°; C4-C5-C6-C7 -29°; C4-C5-C11-C12 64°   5.37

### N#CC/C=C(\c1cccs1)C1CC1

conformer  shape                                                  ΔE (kJ/mol)
1          C2-C3-C4-C5 141°; C4-C5-C6-C7 43°; C4-C5-C11-C12 -29°  0.00
2          C2-C3-C4-C5 122°; C4-C5-C6-C7 96°; C4-C5-C11-C12 23°   1.59

### N#Cc1ccc(/C(=C\B(O)O)C2CC2)cc1

conformer  shape                                                                                              ΔE (kJ/mol)
1          C5-C6-C7-C8 126°; C7-C8-B9-O10 171°; C8-B9-O10-H20 178°; C8-B9-O11-H21 3°; C6-C7-C12-C13 168°      0.00
2          C5-C6-C7-C8 -101°; C7-C8-B9-O10 -179°; C8-B9-O10-H20 0°; C8-B9-O11-H21 -1°; C6-C7-C12-C13 89°      13.56
3          C5-C6-C7-C8 64°; C7-C8-B9-O10 17°; C8-B9-O10-H20 -2°; C8-B9-O11-H21 2°; C6-C7-C12-C13 163°         13.58
4          C5-C6-C7-C8 124°; C7-C8-B9-O10 178°; C8-B9-O10-H20 179°; C8-B9-O11-H21 -177°; C6-C7-C12-C13 140°   18.67
5          C5-C6-C7-C8 -109°; C7-C8-B9-O10 -178°; C8-B9-O10-H20 -179°; C8-B9-O11-H21 178°; C6-C7-C12-C13 93°  19.87

### N#Cc1ccc(/C(=C/[C@@H]2CO2)C2CC2)cc1

conformer  shape                                                      ΔE (kJ/mol)
1          C5-C6-C7-C8 -147°; C7-C8-C9-C10 -151°; C6-C7-C12-C13 122°  0.00
2          C5-C6-C7-C8 27°; C7-C8-C9-C10 -136°; C6-C7-C12-C13 -78°    4.93
3          C5-C6-C7-C8 -32°; C7-C8-C9-C10 -56°; C6-C7-C12-C13 153°    12.20